## Conformers, calculated (gas phase, atoms numbered as in the SMILES, hydrogens last, ±0.1 kcal/mol)

### c1ncc(CN[C@H]2CNC[C@H]3CCCC[C@H]3C2)nn1

conformer,shape,ΔE (kcal/mol)
1,C3-C4-C5-N6 133°; C4-C5-N6-C7 -60°; C5-N6-C7-C8 157°; C10 on C11 equatorial; C17 on C16 axial,0.00
2,C3-C4-C5-N6 -48°; C4-C5-N6-C7 161°; C5-N6-C7-C8 -70°; C10 on C11 equatorial; C17 on C16 axial,0.01
3,C3-C4-C5-N6 -132°; C4-C5-N6-C7 64°; C5-N6-C7-C8 81°; C10 on C11 equatorial; C17 on C16 axial,0.09
4,C3-C4-C5-N6 -78°; C4-C5-N6-C7 -58°; C5-N6-C7-C8 158°; C10 on C11 equatorial; C17 on C16 axial,0.73
5,C3-C4-C5-N6 -48°; C4-C5-N6-C7 -72°; C5-N6-C7-C8 166°; C10 on C11 axial; C17 on C16 equatorial,1.70

### c1ncc(CN[C@H]2CNC[C@@H]3CCCC[C@H]3C2)nn1

conformer,shape,ΔE (kcal/mol)
1,C3-C4-C5-N6 55°; C4-C5-N6-C7 -174°; C5-N6-C7-C8 166°; C10 on C11 equatorial; C17 on C16 equatorial,0.00
2,C3-C4-C5-N6 147°; C4-C5-N6-C7 163°; C5-N6-C7-C8 72°; C10 on C11 equatorial; C17 on C16 equatorial,0.57
3,C3-C4-C5-N6 138°; C4-C5-N6-C7 172°; C5-N6-C7-C8 163°; C10 on C11 equatorial; C17 on C16 equatorial,0.70
4,C3-C4-C5-N6 -73°; C4-C5-N6-C7 178°; C5-N6-C7-C8 77°; C10 on C11 equatorial; C17 on C16 equatorial,2.30
5,C3-C4-C5-N6 148°; C4-C5-N6-C7 166°; C5-N6-C7-C8 -71°; C10 on C11 equatorial; C17 on C16 equatorial,2.37

### N#C[C@H]1C[C@H]1S

conformer,shape,ΔE (kcal/mol)
1,C4-C5-S6-H11 140°,0.00
2,C4-C5-S6-H11 -74°,0.85

### CNc1cc(NC(=O)c2cc(F)cc(NO)c2)cc(C(F)F)n1

conformer,shape,ΔE (kcal/mol)
1,C1-N2-C3-C4 -12°; C4-C5-N6-C7 5°; C5-N6-C7-O8 -1°; N6-C7-C9-C10 25°; C13-C14-N15-O16 26°,0.00
2,C1-N2-C3-C4 -170°; C4-C5-N6-C7 3°; C5-N6-C7-O8 2°; N6-C7-C9-C10 26°; C13-C14-N15-O16 27°,0.19
3,C1-N2-C3-C4 -171°; C4-C5-N6-C7 0°; C5-N6-C7-O8 -2°; N6-C7-C9-C10 156°; C13-C14-N15-O16 162°,0.60
4,C1-N2-C3-C4 169°; C4-C5-N6-C7 2°; C5-N6-C7-O8 5°; N6-C7-C9-C10 -151°; C13-C14-N15-O16 -24°,0.70
5,C1-N2-C3-C4 -170°; C4-C5-N6-C7 -3°; C5-N6-C7-O8 -2°; N6-C7-C9-C10 -30°; C13-C14-N15-O16 159°,1.06

### FC/C=C/C=C/Cc1ccccc1

conformer,shape,ΔE (kcal/mol)
1,F1-C2-C3-C4 119°; C3-C4-C5-C6 180°; C5-C6-C7-C8 0°; C6-C7-C8-C9 87°,0.00
2,F1-C2-C3-C4 119°; C3-C4-C5-C6 -179°; C5-C6-C7-C8 120°; C6-C7-C8-C9 -61°,0.18
3,F1-C2-C3-C4 120°; C3-C4-C5-C6 -180°; C5-C6-C7-C8 -119°; C6-C7-C8-C9 -102°,0.27
4,F1-C2-C3-C4 -121°; C3-C4-C5-C6 35°; C5-C6-C7-C8 2°; C6-C7-C8-C9 -91°,2.93

### FC/C=C/C=C\Cc1ccccc1

conformer,shape,ΔE (kcal/mol)
1,F1-C2-C3-C4 122°; C3-C4-C5-C6 -179°; C5-C6-C7-C8 -115°; C6-C7-C8-C9 -123°,0.00
2,F1-C2-C3-C4 -120°; C3-C4-C5-C6 180°; C5-C6-C7-C8 -118°; C6-C7-C8-C9 -124°,0.05
3,F1-C2-C3-C4 -122°; C3-C4-C5-C6 178°; C5-C6-C7-C8 117°; C6-C7-C8-C9 -76°,0.17
4,F1-C2-C3-C4 120°; C3-C4-C5-C6 178°; C5-C6-C7-C8 75°; C6-C7-C8-C9 43°,1.18
5,F1-C2-C3-C4 121°; C3-C4-C5-C6 -179°; C5-C6-C7-C8 28°; C6-C7-C8-C9 -118°,1.48